Computed vibrations of C1CC[C@@]2(Oc3nnno3)SCCC[C@H]2C1, C10H15N3O2S (isolated molecules, harmonic)

Frequencies (harmonic, cm-1): 46, 74, 90, 122, 154, 171, 211, 239, 260, 280, 326, 330, 355, 384, 400, 427, 481, 515, 560, 591, 662, 675, 699, 741, 768, 771, 782, 818, 855, 879, 889, 905, 929, 936, 968, 999, 1005, 1028, 1047, 1054, 1070, 1092, 1109, 1133, 1139, 1154, 1181, 1205, 1216, 1258, 1282, 1292, 1305, 1318, 1342, 1361, 1371, 1373, 1383, 1389, 1396, 1409, 1414, 1439, 1477, 1488, 1490, 1496, 1498, 1508, 1511, 1616, 3028, 3033, 3039, 3047, 3052, 3059, 3075, 3078, 3078, 3085, 3086, 3094, 3101, 3112, 3138
Zero-point energy: 6.958 eV
Entropy at 298.15 K (vibrations below 60 cm^-1 counted as 60): 482.6 J/(mol K)
Rotational constants (GHz): 0.695, 0.439, 0.348